Electron affinities of radicals (computed, isolated molecules, 298.15 K, ±0.4 kcal/mol):

radical: anion | electron affinity (kcal/mol)
[CH2]S(=O)C=CBr: [CH2-]S(=O)C=CBr | 50.9
N#C[CH]C=CBr: N#C[CH-]C=CBr | 47.0
[NH]C(=O)C=CBr: [NH-]C(=O)C=CBr | 74.9
[O]B(O)C=CBr: [O-]B(O)C=CBr | 80.6
[O]CCC=CBr: [O-]CCC=CBr | 50.5
[CH2]C(=O)OC=CC#N: [CH2-]C(=O)OC=CC#N | 64.4
[CH2]S(=O)C=CC#N: [CH2-]S(=O)C=CC#N | 58.0